Bonds broken and formed (computed, isolated molecules, 298.15 K, bond dissociation enthalpies in kcal/mol, from a machine-learned potential, ±0.5 kcal/mol)

CCC(C=O)CC(=O)O + chlorine (ClCl) → O=CCl + CCC(Cl)CC(=O)O; broken C-C in CCC(C=O)CC(=O)O 82.6, Cl-Cl in chlorine (ClCl) 57.8; formed C-Cl in O=CCl 82.9, C-Cl in CCC(Cl)CC(=O)O 85.1; ΔH 140.4 - 168.0 = -27.6 kcal/mol

CCCC(C=O)C1CC1 + hydrogen ([H][H]) → cyclopropane (C1CC1) + CCCCC=O; broken C-C in CCCC(C=O)C1CC1 87.8, H-H in hydrogen ([H][H]) 104.1; formed C-H in cyclopropane (C1CC1) 108.7, C-H in CCCCC=O 90.5; ΔH 191.9 - 199.2 = -7.3 kcal/mol